Distorted molecules: calculated positions (pm) and forces (nN, ±0.014); atoms in the order of the SMILES, hydrogens last

C/N=C(/CC(=O)O)B(O)O:

Energy above the relaxed shape: 1345 zJ

atom x y z Fx Fy Fz
C1 187.2 152.9 -122.3 4.934 -7.177 26.178
N2 156.7 10.3 -80.5 -5.507 1.649 2.096
C3 48.4 -4.5 0.5 7.109 7.530 -1.629
C4 20.2 -136.8 30.5 -1.935 -11.294 7.028
C5 -113.5 -183.7 -5.7 -11.032 15.116 -6.214
O6 -225.4 -121.6 -49.1 6.303 4.713 4.188
O7 -139.0 -296.0 -28.8 16.967 -16.755 4.661
B8 -24.0 116.8 87.0 -2.804 5.409 -0.344
O9 -163.6 139.0 80.0 2.237 -4.811 -1.963
O10 38.5 230.0 152.6 16.162 -19.532 -12.463
H11 194.4 151.0 -205.8 1.927 -1.350 -29.236
H12 304.0 148.3 -98.1 -4.010 2.539 0.892
H13 111.3 216.7 -102.3 -2.239 4.234 2.989
H14 91.5 -226.4 0.0 -1.719 3.762 0.704
H15 -5.2 -167.0 160.5 2.030 1.953 -4.879
H16 -213.5 -326.8 -54.9 -12.693 -2.740 -4.147
H17 -202.2 61.2 24.3 0.623 2.197 1.773
H18 -14.1 278.7 187.7 -16.352 14.558 10.367

Bond to hydrogen, length, relaxed length, force on H away from its neighbour:
C1–H11 83.8 108.9 29.317
C1–H12 119.4 108.8 -3.841
C1–H13 101.1 109.2 4.942
C4–H14 118.5 108.8 -4.060
C4–H15 135.9 109.5 -5.482
O7–H16 84.7 96.6 13.433
O9–H17 103.2 97.0 -2.847
O10–H18 79.8 96.1 24.218

CC(=O)NC/C(O)=C/Cl:

Energy above the relaxed shape: 187 zJ

atom x y z Fx Fy Fz
C1 187.9 -188.5 -100.5 -1.028 7.510 -6.980
C2 116.7 -47.7 -61.7 6.636 -6.732 -6.177
O3 128.4 44.7 -136.5 0.125 3.800 -2.520
N4 55.5 -48.3 47.1 -5.528 -2.254 9.740
C5 -9.3 68.5 104.6 1.178 2.502 -4.164
C6 -135.6 110.2 29.4 4.372 1.034 -2.845
O7 -118.8 149.0 -102.4 -0.339 -0.736 1.767
C8 -250.1 122.5 90.0 -2.220 -2.340 5.993
Cl9 -397.1 155.5 12.2 -0.505 0.504 -0.161
H10 192.6 -256.7 -29.5 -0.233 -4.988 5.467
H11 129.0 -223.9 -190.4 1.353 0.335 1.661
H12 292.7 -164.9 -132.8 -1.745 -0.116 0.227
H13 47.5 -136.4 99.1 0.149 1.243 -0.876
H14 -24.9 59.3 207.4 -0.572 -0.802 2.339
H15 68.7 146.6 89.7 -1.162 -0.044 0.343
H16 -25.1 137.8 -127.5 -0.189 -0.299 0.182
H17 -254.5 88.3 202.6 -0.295 1.379 -3.996

Bond to hydrogen, length, relaxed length, force on H away from its neighbour:
C1–H10 98.6 108.7 7.379
C1–H11 113.2 108.8 -2.129
C1–H12 112.2 108.7 -1.720
N4–H13 102.6 100.3 -1.523
C5–H14 104.4 108.7 2.460
C5–H15 111.4 109.1 -0.890
O7–H16 97.6 97.5 -0.194
C8–H17 117.8 107.7 -4.210